Calculated interaction energies (gas phase, molecules kept rigid in the shapes that they have in contact, zero with the same shapes far apart, from a machine-learned potential, ±0.1 kcal/mol)

CC(=O)O (acetic acid) and [H][H] (hydrogen), O···H

distance (Å),energy (kcal/mol)
2.41,-0.5
2.61,-0.9
2.81,-1.1
3.01,-1.0
3.21,-0.9
3.51,-0.6
3.81,-0.4
4.31,-0.2
4.81,-0.1
5.81,0.0
6.81,0.0
8.81,0.0

[SiH3]C[SiH3] and Cc1ccccc1 (toluene), Si···C

distance (Å),energy (kcal/mol)
3.40,-2.8
3.60,-4.8
3.80,-5.3
4.00,-5.0
4.20,-4.4
4.50,-3.5
4.80,-2.6
5.30,-1.6
5.80,-1.0
6.80,-0.4
7.80,-0.2
9.80,-0.1

CC(=S)[N+](=O)[O-] and N#Cc1ccccc1 (benzonitrile), S···C

distance (Å),energy (kcal/mol)
3.34,-4.5
3.54,-6.6
3.74,-7.1
3.94,-6.8
4.14,-6.1
4.44,-5.0
4.74,-3.9
5.24,-2.5
5.74,-1.6
6.74,-0.6
7.74,-0.3
9.74,-0.1

[F-] (fluoride) and OO (hydrogen peroxide), F···H

distance (Å),energy (kcal/mol)
1.21,-37.2
1.41,-49.9
1.61,-52.8
1.81,-51.0
2.01,-47.1
2.31,-39.9
2.61,-33.0
3.11,-23.9
3.61,-17.6
4.61,-10.4
5.61,-6.7
7.61,-3.3

OCC[C@@H]1C=N1 and Cl (hydrogen chloride), N···Cl

distance (Å),energy (kcal/mol)
2.82,-2.8
3.02,-6.1
3.22,-6.8
3.42,-6.4
3.62,-5.6
3.92,-4.3
4.22,-3.3
4.72,-2.0
5.22,-1.3
6.22,-0.6
7.22,-0.3
9.22,-0.1

[SiH3]C=S and FC(F)F (fluoroform), S···C

distance (Å),energy (kcal/mol)
3.23,-1.3
3.43,-2.8
3.63,-3.1
3.83,-2.9
4.03,-2.6
4.33,-2.0
4.63,-1.5
5.13,-0.9
5.63,-0.6
6.63,-0.2
7.63,-0.1
9.63,0.0